Computed bonds broken and formed (gas phase, 298.15 K, bond dissociation enthalpies in kcal/mol, machine-learned potential, ±0.5 kcal/mol)

COCOC(=O)O + C (methane) → COC(=O)O + COC (dimethyl ether): ΔH 10.9 kcal/mol
  broken: O-C in COCOC(=O)O 90.6, C-H in C (methane) 104.7
  formed: O-C in COC(=O)O 88.3, C-H in COC (dimethyl ether) 96.1